A distorted molecule, calculated forces (kcal/mol/Å, ±0.2) and positions (Å). Atoms in the order of the SMILES, hydrogens last

# NC/C=C/C=C\C=C\B(O)O

Energy above the relaxed shape: 50.2 kcal/mol

atom Fx Fy Fz x y z
N1 107.9 -256.5 82.9 4.228 -0.049 -1.937
C2 21.1 5.6 -37.4 3.268 -0.985 -1.306
C3 -33.3 33.5 57.6 2.744 -0.447 -0.093
C4 -46.3 -15.6 0.3 1.454 -0.185 0.147
C5 116.1 -1.6 -24.5 0.815 0.318 1.401
C6 -38.9 15.4 29.3 -0.428 0.585 1.676
C7 -1.4 -16.1 -49.1 -1.535 0.332 0.825
C8 -61.3 5.1 9.7 -2.815 0.543 1.090
B9 -1.4 102.9 232.9 -4.040 0.156 -0.005
O10 -5.7 -61.9 -172.4 -3.704 -0.180 -1.135
O11 -9.0 -4.4 11.4 -5.326 0.505 0.416
H12 -102.3 222.2 -73.4 3.893 0.708 -2.161
H13 -5.3 14.4 0.5 4.756 -0.540 -2.648
H14 -12.2 -7.2 -7.3 2.455 -1.201 -1.977
H15 12.1 -2.7 -7.4 3.739 -1.928 -1.051
H16 21.0 1.5 4.1 3.381 -0.203 0.731
H17 -0.2 5.5 -5.3 0.748 -0.512 -0.611
H18 -14.9 -5.2 1.8 1.611 0.624 2.101
H19 -2.0 -3.3 -7.0 -0.636 1.022 2.657
H20 6.1 1.9 20.6 -1.358 -0.053 -0.205
H21 3.8 -17.4 -25.5 -3.066 1.038 2.082
H22 26.0 1.7 1.4 -4.527 -0.327 -1.661
H23 20.2 -17.8 -43.1 -5.487 0.828 1.345